Vibrations (calculated, gas phase, harmonic):

**CC(=O)OC1CCN(Br)CC1, C7H12BrNO2**

Vibrational wavenumbers, cm⁻¹: 45, 50, 74, 105, 169, 207, 216, 258, 290, 356, 398, 411, 446, 494, 606, 637, 646, 714, 810, 853, 887, 916, 930, 980, 1023, 1039, 1045, 1064, 1073, 1102, 1144, 1151, 1211, 1257, 1270, 1286, 1314, 1356, 1373, 1378, 1392, 1398, 1407, 1421, 1470, 1480, 1485, 1488, 1502, 1518, 1798, 2993, 3001, 3056, 3059, 3065, 3103, 3109, 3113, 3114, 3116, 3140, 3180
Zero-point energy: 502.4 kJ/mol
Entropy at 298.15 K (vibrations below 60 cm^-1 counted as 60): 450.1 J/(mol K)
Rotational constants (GHz): 1.912, 0.338, 0.329

**CC(=O)OC1CCN(C(C)(C)C)CC1, C11H21NO2**

Vibrational wavenumbers, cm⁻¹: 13, 42, 50, 68, 90, 141, 180, 221, 235, 240, 259, 275, 289, 329, 332, 367, 378, 419, 463, 471, 473, 494, 516, 585, 614, 670, 740, 824, 835, 875, 921, 927, 942, 955, 963, 983, 998, 1010, 1044, 1046, 1052, 1072, 1078, 1113, 1150, 1162, 1169, 1209, 1247, 1259, 1264, 1289, 1294, 1310, 1324, 1346, 1363, 1373, 1396, 1401, 1404, 1411, 1419, 1423, 1430, 1481, 1482, 1485, 1488, 1491, 1497, 1500, 1506, 1511, 1513, 1519, 1535, 1793, 2924, 2931, 3035, 3039, 3044, 3049, 3050, 3065, 3066, 3103, 3108, 3112, 3112, 3116, 3120, 3120, 3124, 3136, 3138, 3141, 3181
Zero-point energy: 823.9 kJ/mol
Entropy at 298.15 K (vibrations below 60 cm^-1 counted as 60): 517.0 J/(mol K)
Rotational constants (GHz): 1.890, 0.297, 0.283

**CC(=O)OC1CCN(C(N)=O)CC1, C8H14N2O3**

Vibrational wavenumbers, cm⁻¹: 36, 43, 68, 82, 98, 111, 176, 240, 285, 337, 354, 392, 434, 440, 462, 487, 522, 578, 601, 613, 617, 671, 756, 790, 823, 850, 915, 948, 989, 990, 997, 1033, 1064, 1073, 1090, 1122, 1149, 1182, 1186, 1236, 1284, 1289, 1297, 1316, 1344, 1360, 1378, 1397, 1406, 1414, 1423, 1469, 1480, 1485, 1488, 1489, 1503, 1513, 1634, 1755, 1794, 3039, 3041, 3047, 3052, 3060, 3067, 3107, 3113, 3142, 3145, 3158, 3182, 3581, 3693
Zero-point energy: 602.8 kJ/mol
Entropy at 298.15 K (vibrations below 60 cm^-1 counted as 60): 476.4 J/(mol K)
Rotational constants (GHz): 1.933, 0.388, 0.371

**CC(=O)OC1CCN(C)CC1, C8H15NO2**

Vibrational wavenumbers, cm⁻¹: 42, 67, 77, 96, 177, 233, 264, 275, 282, 325, 381, 394, 456, 483, 501, 600, 614, 674, 796, 832, 878, 919, 950, 993, 1002, 1025, 1052, 1072, 1088, 1098, 1122, 1155, 1177, 1179, 1188, 1239, 1287, 1294, 1319, 1320, 1342, 1357, 1384, 1402, 1408, 1420, 1422, 1461, 1481, 1484, 1488, 1497, 1498, 1501, 1514, 1515, 1794, 2902, 2908, 2941, 3051, 3052, 3067, 3067, 3076, 3078, 3082, 3107, 3115, 3124, 3142, 3182
Zero-point energy: 602.8 kJ/mol
Entropy at 298.15 K (vibrations below 60 cm^-1 counted as 60): 440.1 J/(mol K)
Rotational constants (GHz): 3.128, 0.537, 0.494

**CC(=O)OC1CCN(C2CC2)CC1, C10H17NO2**

Vibrational wavenumbers, cm⁻¹: 43, 47, 68, 85, 114, 146, 184, 205, 241, 303, 345, 399, 406, 451, 470, 495, 501, 609, 638, 685, 762, 805, 815, 839, 861, 896, 911, 922, 978, 994, 1007, 1026, 1045, 1049, 1064, 1072, 1073, 1074, 1119, 1139, 1150, 1171, 1202, 1214, 1219, 1243, 1269, 1281, 1289, 1328, 1363, 1374, 1383, 1399, 1401, 1410, 1414, 1435, 1460, 1471, 1480, 1486, 1488, 1501, 1511, 1516, 1794, 2935, 2946, 3049, 3052, 3055, 3065, 3085, 3087, 3098, 3103, 3112, 3140, 3148, 3153, 3180, 3238, 3250
Zero-point energy: 692.8 kJ/mol
Entropy at 298.15 K (vibrations below 60 cm^-1 counted as 60): 474.2 J/(mol K)
Rotational constants (GHz): 1.959, 0.384, 0.380

**CC(=O)OC1CCN(CO)CC1, C8H15NO3**

Vibrational wavenumbers, cm⁻¹: 41, 60, 78, 87, 125, 142, 201, 225, 230, 286, 351, 396, 438, 443, 470, 502, 590, 614, 639, 695, 783, 804, 864, 893, 905, 951, 972, 1008, 1011, 1046, 1057, 1062, 1072, 1099, 1116, 1174, 1199, 1216, 1251, 1254, 1282, 1293, 1365, 1372, 1379, 1381, 1390, 1398, 1407, 1420, 1433, 1440, 1474, 1480, 1486, 1488, 1489, 1497, 1527, 1793, 3018, 3031, 3037, 3054, 3061, 3065, 3067, 3090, 3092, 3101, 3115, 3118, 3139, 3180, 3825
Zero-point energy: 616.9 kJ/mol
Entropy at 298.15 K (vibrations below 60 cm^-1 counted as 60): 464.0 J/(mol K)
Rotational constants (GHz): 2.191, 0.510, 0.495